## Proton affinities, computed (gas phase, 298.15 K, from a machine-learned potential, ±0.5 kcal/mol)

### CCNS(=O)(=O)c1cccc(-c2ccccc2)c1

ion formed: atom, proton affinity (kcal/mol)
CCNS(=O)(=[OH+])c1cccc(-c2ccccc2)c1: O, 201.4

### O=C(O)CCC(O)Br

OC(=[OH+])CCC(O)Br: O, 203.3

### O=C1NCC1c1ccc(C(F)(F)F)cc1

[OH+]=C1NCC1c1ccc(C(F)(F)F)cc1: O, 204.8

### O=C=C(CC(F)F)c1ccc(C(F)(F)F)cc1

[OH+]=C=C(CC(F)F)c1ccc(C(F)(F)F)cc1: O, 164.8

### N#CCCOC=CBr

[NH+]#CCCOC=CBr: N, 190.4
N#CCC[OH+]C=CBr: O, 181.1

### O=CC(C(=O)O)C(=O)O

O=CC(C(=O)O)C(O)=[OH+]: O, 194.8